Conformers (computed, isolated molecules, atoms numbered as in the SMILES, hydrogens last, ±0.004 eV)

**C=C/C=C\[C@@H](O)CC(=O)O**

conformer,shape,relative energy (eV)
1,C1-C2-C3-C4 177°; C3-C4-C5-O6 153°; C4-C5-O6-H17 -176°; C4-C5-C7-C8 -179°; C5-C7-C8-O9 6°; hydrogen bond O6-H···O9 2.11 Å,0.000
2,C1-C2-C3-C4 179°; C3-C4-C5-O6 129°; C4-C5-O6-H17 -65°; C4-C5-C7-C8 173°; C5-C7-C8-O9 -38°,0.081
3,C1-C2-C3-C4 180°; C3-C4-C5-O6 129°; C4-C5-O6-H17 -55°; C4-C5-C7-C8 62°; C5-C7-C8-O9 -128°,0.087
4,C1-C2-C3-C4 178°; C3-C4-C5-O6 124°; C4-C5-O6-H17 -59°; C4-C5-C7-C8 -178°; C5-C7-C8-O9 131°,0.103
5,C1-C2-C3-C4 -179°; C3-C4-C5-O6 -38°; C4-C5-O6-H17 -49°; C4-C5-C7-C8 65°; C5-C7-C8-O9 9°,0.123

**CP(C)[C@@H]1CC[C@@H]1S**

conformer,shape,relative energy (eV)
1,C1-P2-C4-C5 -172°; C6-C7-S8-H21 -52°,0.000
2,C1-P2-C4-C5 -175°; C6-C7-S8-H21 164°,0.058
3,C1-P2-C4-C5 -76°; C6-C7-S8-H21 76°,0.090
4,C1-P2-C4-C5 -66°; C6-C7-S8-H21 69°,0.116
5,C1-P2-C4-C5 -170°; C6-C7-S8-H21 -156°,0.121

**CP(C)[C@@H]1CC[C@H]1S**

conformer,shape,relative energy (eV)
1,C1-P2-C4-C5 -74°; C6-C7-S8-H21 54°,0.000
2,C1-P2-C4-C5 -75°; C6-C7-S8-H21 -80°,0.029
3,C1-P2-C4-C5 168°; C6-C7-S8-H21 54°,0.033
4,C1-P2-C4-C5 45°; C6-C7-S8-H21 55°,0.056
5,C1-P2-C4-C5 45°; C6-C7-S8-H21 -78°,0.084

**O=C(O)N(CO)c1ccccc1**

conformer,shape,relative energy (eV)
1,O1-C2-O3-H13 -2°; O1-C2-N4-C5 3°; C2-N4-C5-O6 69°; N4-C5-O6-H16 -71°; C2-N4-C7-C8 63°,0.000
2,O1-C2-O3-H13 -2°; O1-C2-N4-C5 -178°; C2-N4-C5-O6 76°; N4-C5-O6-H16 -72°; C2-N4-C7-C8 50°,0.057

**NC(=O)c1cccc(C(=O)NCCl)c1**

conformer,shape,relative energy (eV)
1,H15-N1-C2-O3 9°; N1-C2-C4-C5 -18°; C7-C8-C9-O10 21°; C8-C9-N11-C12 172°; C9-N11-C12-Cl13 -85°,0.000
2,H15-N1-C2-O3 -9°; N1-C2-C4-C5 19°; C7-C8-C9-O10 -20°; C8-C9-N11-C12 173°; C9-N11-C12-Cl13 -93°,0.013
3,H15-N1-C2-O3 -8°; N1-C2-C4-C5 -161°; C7-C8-C9-O10 155°; C8-C9-N11-C12 171°; C9-N11-C12-Cl13 -94°,0.017
4,H15-N1-C2-O3 157°; N1-C2-C4-C5 157°; C7-C8-C9-O10 -29°; C8-C9-N11-C12 170°; C9-N11-C12-Cl13 -94°,0.042
5,H15-N1-C2-O3 6°; N1-C2-C4-C5 165°; C7-C8-C9-O10 40°; C8-C9-N11-C12 17°; C9-N11-C12-Cl13 -108°,0.120

**CNN(C(C)=O)c1oc(C=O)nc1O**

conformer,shape,relative energy (eV)
1,C1-N2-N3-C4 112°; N2-N3-C4-C5 5°; N2-N3-C7-O8 -34°; O8-C9-C10-O11 1°; N12-C13-O14-H23 -155°; hydrogen bond O14-H···O6 1.77 Å,0.000
2,C1-N2-N3-C4 99°; N2-N3-C4-C5 171°; N2-N3-C7-O8 147°; O8-C9-C10-O11 1°; N12-C13-O14-H23 -165°,0.085
3,C1-N2-N3-C4 112°; N2-N3-C4-C5 6°; N2-N3-C7-O8 -37°; O8-C9-C10-O11 180°; N12-C13-O14-H23 -153°; hydrogen bond O14-H···O6 1.78 Å,0.144
4,C1-N2-N3-C4 82°; N2-N3-C4-C5 179°; N2-N3-C7-O8 -74°; O8-C9-C10-O11 -1°; N12-C13-O14-H23 2°,0.156
5,C1-N2-N3-C4 88°; N2-N3-C4-C5 -2°; N2-N3-C7-O8 38°; O8-C9-C10-O11 1°; N12-C13-O14-H23 151°; hydrogen bond O14-H···O6 1.79 Å,0.213